Enthalpies of homolysis, calculated (gas phase, 298.15 K, some bonds left out, machine-learned potential, ±0.02 eV)

COC(=O)COC(=O)CO:

bond: radicals formed | enthalpy of homolysis (eV)
O-H: COC(=O)COC(=O)C[O] + [H] | 4.753
C-O: COC(=O)C[O] + O=[C]CO | 4.474
C-O: C[O] + O=[C]COC(=O)CO | 4.375
C-H: [CH2]OC(=O)COC(=O)CO + [H] | 4.342
C-H: COC(=O)[CH]OC(=O)CO + [H] | 4.085
C-C: COC(=O)CO[C]=O + [CH2]O | 4.003
C-C: CO[C]=O + [CH2]OC(=O)CO | 3.959
C-O: [CH2]C(=O)OCC(=O)OC + [OH] | 3.939
C-O: [CH3] + [O]C(=O)COC(=O)CO | 3.924
C-O: [CH2]C(=O)OC + [O]C(=O)CO | 3.737
C-H: COC(=O)COC(=O)[CH]O + [H] | 3.678

COC(=O)COC(=O)COC(C)=O:

C-O: COC(=O)C[O] + CC(=O)OC[C]=O | 4.431
C-O: COC(=O)COC(=O)C[O] + C[C]=O | 4.422
C-O: C[O] + CC(=O)OCC(=O)OC[C]=O | 4.369
C-H: [CH2]OC(=O)COC(=O)COC(C)=O + [H] | 4.338
C-H: [CH2]C(=O)OCC(=O)OCC(=O)OC + [H] | 4.284
C-C: COC(=O)COC(=O)CO[C]=O + [CH3] | 4.180
C-H: COC(=O)[CH]OC(=O)COC(C)=O + [H] | 4.076
C-H: COC(=O)COC(=O)[CH]OC(C)=O + [H] | 4.050
C-C: COC(=O)CO[C]=O + [CH2]OC(C)=O | 4.017
C-C: CO[C]=O + [CH2]OC(=O)COC(C)=O | 3.970
C-O: [CH3] + CC(=O)OCC(=O)OCC([O])=O | 3.908
C-O: [CH2]C(=O)OC + CC(=O)OCC([O])=O | 3.701
C-O: [CH2]C(=O)OCC(=O)OC + CC([O])=O | 3.606

COC(=O)COC(=O)COO:

C-O: COC(=O)C[O] + O=[C]COO | 4.441
C-O: C[O] + O=[C]COC(=O)COO | 4.382
C-H: [CH2]OC(=O)COC(=O)COO + [H] | 4.356
C-H: COC(=O)[CH]OC(=O)COO + [H] | 4.096
C-O: [CH3] + [O]C(=O)COC(=O)COO | 3.987
C-H: COC(=O)COC(=O)[CH]OO + [H] | 3.966
C-C: CO[C]=O + [CH2]OC(=O)COO | 3.962
O-H: COC(=O)COC(=O)CO[O] + [H] | 3.950
C-O: [CH2]C(=O)OC + [O]C(=O)COO | 3.734
C-O: [CH2]C(=O)OCC(=O)OC + [O]O | 2.854
O-O: COC(=O)COC(=O)C[O] + [OH] | 2.069

COC(=O)COC(=O)COP(=O)(O)O:

O-P: COC(=O)COC(=O)CO[P](=O)O + [OH] | 5.410
O-P: COC(=O)COC(=O)C[O] + O=[P](O)O | 5.149
O-H: COC(=O)COC(=O)COP([O])(=O)O + [H] | 5.077
C-O: COC(=O)C[O] + O=[C]COP(=O)(O)O | 4.575
C-H: [CH2]OC(=O)COC(=O)COP(=O)(O)O + [H] | 4.474
C-O: C[O] + O=[C]COC(=O)COP(=O)(O)O | 4.430
C-C: COC(=O)CO[C]=O + [CH2]OP(=O)(O)O | 4.232
C-C: CO[C]=O + [CH2]OC(=O)COP(=O)(O)O | 4.021
C-H: COC(=O)COC(=O)[CH]OP(=O)(O)O + [H] | 4.019
C-O: [CH3] + [O]C(=O)COC(=O)COP(=O)(O)O | 4.012
C-H: COC(=O)[CH]OC(=O)COP(=O)(O)O + [H] | 3.989
C-O: [CH2]C(=O)OCC(=O)OC + [O]P(=O)(O)O | 3.960
C-O: [CH2]C(=O)OC + [O]C(=O)COP(=O)(O)O | 3.865

COC(=O)COC(=O)CO[N+](=O)[O-]:

C-O: COC(=O)C[O] + O=[C]CO[N+](=O)[O-] | 4.459
C-O: C[O] + O=[C]COC(=O)CO[N+](=O)[O-] | 4.391
C-H: [CH2]OC(=O)COC(=O)CO[N+](=O)[O-] + [H] | 4.368
C-H: COC(=O)[CH]OC(=O)CO[N+](=O)[O-] + [H] | 4.107
C-C: COC(=O)CO[C]=O + [CH2]O[N+](=O)[O-] | 3.996
C-C: CO[C]=O + [CH2]OC(=O)CO[N+](=O)[O-] | 3.983
C-O: [CH3] + [O]C(=O)COC(=O)CO[N+](=O)[O-] | 3.944
C-O: [CH2]C(=O)OC + [O]C(=O)CO[N+](=O)[O-] | 3.753
C-O: [CH2]C(=O)OCC(=O)OC + [O][N+](=O)[O-] | 3.297
N-O: COC(=O)COC(=O)C[O] + O=[N+][O-] | 1.833

COC(=O)COC(=O)CS:

C-O: COC(=O)C[O] + O=[C]CS | 4.385
C-H: [CH2]OC(=O)COC(=O)CS + [H] | 4.381
C-O: C[O] + O=[C]COC(=O)CS | 4.374
C-H: COC(=O)[CH]OC(=O)CS + [H] | 4.057
C-C: CO[C]=O + [CH2]OC(=O)CS | 3.961
C-O: [CH3] + [O]C(=O)COC(=O)CS | 3.921
S-H: COC(=O)COC(=O)C[S] + [H] | 3.813
C-C: COC(=O)CO[C]=O + [CH2]S | 3.779
C-H: COC(=O)COC(=O)[CH]S + [H] | 3.659
C-O: [CH2]C(=O)OC + [O]C(=O)CS | 3.620
C-S: [CH2]C(=O)OCC(=O)OC + [SH] | 3.009

COC(=O)COC(=O)CSC:

C-O: COC(=O)C[O] + CSC[C]=O | 4.399
C-O: C[O] + CSCC(=O)OC[C]=O | 4.360
C-H: [CH2]OC(=O)COC(=O)CSC + [H] | 4.336
C-H: [CH2]SCC(=O)OCC(=O)OC + [H] | 4.117
C-H: COC(=O)[CH]OC(=O)CSC + [H] | 4.100
C-C: CO[C]=O + [CH2]OC(=O)CSC | 3.957
C-O: [CH3] + CSCC(=O)OCC([O])=O | 3.892
C-H: COC(=O)COC(=O)[CH]SC + [H] | 3.760
C-C: COC(=O)CO[C]=O + [CH2]SC | 3.759
C-O: [CH2]C(=O)OC + CSCC([O])=O | 3.498
C-S: COC(=O)COC(=O)C[S] + [CH3] | 3.272
C-S: [CH2]C(=O)OCC(=O)OC + C[S] | 2.978

COC(=O)COC(=O)C[N+](=O)[O-]:

C-O: COC(=O)C[O] + O=[C]C[N+](=O)[O-] | 4.423
C-O: C[O] + O=[C]COC(=O)C[N+](=O)[O-] | 4.398
C-H: COC(=O)COC(=O)[CH][N+](=O)[O-] + [H] | 4.353
C-H: [CH2]OC(=O)COC(=O)C[N+](=O)[O-] + [H] | 4.351
C-H: COC(=O)[CH]OC(=O)C[N+](=O)[O-] + [H] | 4.116
C-C: CO[C]=O + [CH2]OC(=O)C[N+](=O)[O-] | 3.982
C-O: [CH3] + [O]C(=O)COC(=O)C[N+](=O)[O-] | 3.959
C-C: COC(=O)CO[C]=O + [CH2][N+](=O)[O-] | 3.887
C-O: [CH2]C(=O)OC + [O]C(=O)C[N+](=O)[O-] | 3.758
C-N: [CH2]C(=O)OCC(=O)OC + O=[N+][O-] | 2.247